Calculated positions (bohr), relaxed positions (bohr), forces (hartree/bohr, ±0.00018) and work on the way back, half of force times distance (hartree), a distorted molecule. Atoms in the order of the SMILES, hydrogens last

**C=C(/C=C\CN)CCO**

| atom | x (bohr) | y (bohr) | z (bohr) | x0 (bohr) | y0 (bohr) | z0 (bohr) | Fx (hartree/bohr) | Fy (hartree/bohr) | Fz (hartree/bohr) | work (hartree) |
| --- | --- | --- | --- | --- | --- | --- | --- | --- | --- | --- |
| C1 | -1.717 | 2.889 | -2.379 | -1.619 | 2.801 | -2.260 | 0.0202 | -0.0061 | 0.0573 | 0.0047 |
| C2 | -1.526 | 1.821 | -0.021 | -1.462 | 1.770 | 0.042 | -0.0032 | -0.0139 | -0.0009 | 0.0002 |
| C3 | -2.628 | -0.784 | 0.641 | -2.645 | -0.695 | 0.618 | 0.0011 | 0.0667 | -0.0122 | 0.0031 |
| C4 | -2.054 | -2.973 | -0.303 | -2.082 | -2.979 | -0.300 | 0.0052 | -0.0474 | -0.0215 | 0.0000 |
| C5 | -0.047 | -3.856 | -2.100 | -0.012 | -3.787 | -2.064 | 0.0333 | 0.0330 | 0.0143 | 0.0020 |
| N6 | 2.059 | -1.918 | -2.407 | 2.062 | -1.985 | -2.346 | -0.0844 | -0.0376 | 0.0966 | 0.0041 |
| C7 | -0.284 | 3.085 | 2.276 | -0.228 | 3.106 | 2.227 | -0.0040 | 0.0041 | -0.0126 | 0.0002 |
| C8 | 1.746 | 1.522 | 3.579 | 1.916 | 1.578 | 3.407 | 0.0642 | 0.0511 | -0.0878 | 0.0144 |
| O9 | 3.943 | 1.154 | 1.567 | 3.940 | 1.174 | 1.726 | -0.0048 | 0.0800 | 0.1044 | 0.0091 |
| H10 | -0.757 | 4.665 | -2.739 | -0.805 | 4.637 | -2.645 | -0.0056 | -0.0008 | -0.0013 | 0.0001 |
| H11 | -2.646 | 1.909 | -3.833 | -2.600 | 1.850 | -3.781 | -0.0107 | -0.0089 | -0.0182 | -0.0005 |
| H12 | -4.202 | -0.693 | 1.898 | -4.157 | -0.610 | 2.004 | -0.0079 | 0.0003 | 0.0112 | 0.0004 |
| H13 | -3.223 | -4.551 | 0.256 | -3.257 | -4.538 | 0.324 | -0.0034 | -0.0023 | 0.0047 | 0.0002 |
| H14 | 0.822 | -5.507 | -1.198 | 0.797 | -5.519 | -1.289 | -0.0020 | 0.0009 | -0.0078 | 0.0004 |
| H15 | -0.831 | -4.348 | -3.918 | -0.873 | -4.323 | -3.873 | -0.0060 | -0.0067 | -0.0046 | -0.0001 |
| H16 | 3.367 | -2.642 | -3.259 | 3.464 | -2.789 | -3.369 | 0.0892 | -0.0465 | -0.0609 | 0.0111 |
| H17 | 1.417 | -0.481 | -3.226 | 1.482 | -0.432 | -3.296 | -0.0230 | 0.0615 | -0.0361 | 0.0020 |
| H18 | 0.490 | 4.890 | 1.579 | 0.493 | 4.932 | 1.604 | 0.0008 | -0.0061 | 0.0096 | 0.0000 |
| H19 | -1.696 | 3.486 | 3.742 | -1.652 | 3.447 | 3.691 | -0.0043 | 0.0020 | -0.0053 | 0.0000 |
| H20 | 2.747 | 2.610 | 4.956 | 2.676 | 2.615 | 5.016 | -0.0013 | 0.0029 | 0.0130 | 0.0004 |
| H21 | 1.221 | -0.223 | 4.158 | 1.171 | -0.219 | 4.115 | -0.0196 | -0.0525 | 0.0207 | -0.0001 |
| H22 | 3.444 | -0.079 | 0.545 | 3.385 | -0.032 | 0.454 | -0.0339 | -0.0738 | -0.0624 | 0.0021 |

Sum of the work: 0.0540 hartree. Energy above the relaxed shape: 0.0548 hartree